Heats of reaction, calculated (gas phase, 298.15 K, machine-learned potential, ±2 kJ/mol)

| reaction | ΔH (kJ/mol) |
| --- | --- |
| CS(=O)C(C)(O)C#N + ClCl (chlorine) ⇌ CS(=O)C(O)(C#N)CCl + Cl (hydrogen chloride) | -104.4 |
| CS(=O)C(C)(O)C#N ⇌ C=C(C#N)S(C)=O + O (water) | 54.9 |
| CS(=O)C(C)(O)C#N + O (water) ⇌ CS(=O)C(C)(O)C(N)=O | -111.3 |
| CS(=O)C(C)(O)C#N + C (methane) ⇌ CC#N (acetonitrile) + CC(O)S(C)=O | -4.8 |